# Reaction enthalpies from bond strengths (calculated, isolated molecules, 298.15 K, bond dissociation enthalpies in kcal/mol, from a machine-learned potential, ±0.5 kcal/mol)

CC(=O)NCCCCCC(=O)O + hydrogen ([H][H]) → CCCCNC(C)=O + acetic acid (CC(=O)O); broken C-C in CC(=O)NCCCCCC(=O)O 88.7, H-H in hydrogen ([H][H]) 104.1; formed C-H in CCCCNC(C)=O 101.4, C-H in acetic acid (CC(=O)O) 98.6; ΔH 192.8 - 200.0 = -7.2 kcal/mol